Acidities of Cc1cc(S(C)(=O)=O)no1, calculated (isolated molecules, 298.15 K, ±0.5 kcal/mol)

ion formed,atom,deprotonation enthalpy (kcal/mol)
[CH2-]S(=O)(=O)c1cc(C)on1,C,359.5